# Computed isomers (isolated molecules, 298.15 K, ±1.2 kJ/mol)

## C10H10O2

isomer,ΔH relative to the lowest isomer listed (kJ/mol)
C#CC[C@H](O)/C=C/C(=O)C#CC,0
C#CC[C@H](O)/C=C\C(=O)C#CC,5

## C6H14O2

isomer,ΔH relative to the lowest isomer listed (kJ/mol)
CC(C)(C)CC(O)O,21
CO[C@](C)(O)C(C)C,54
CC(C)(C)C(C)(O)O,0
CC(C)[C@H](O)CCO,54